Calculated forces (nN, ±0.014) and positions (pm), a distorted molecule. Atoms in the order of the SMILES, hydrogens last

NC(=O)[C@H]1CCN([N+](=O)[O-])C1:

Energy above the relaxed shape: 492 zJ

Forces:
N1 -0.790 -8.964 -3.671
C2 -1.271 7.982 -3.609
O3 0.499 -5.849 5.483
C4 8.032 -0.833 -2.994
C5 -0.214 -1.249 -0.680
C6 -0.347 13.789 4.848
N7 -5.777 1.895 1.856
N8 2.526 -0.221 -3.374
O9 0.976 -3.841 0.727
O10 -1.980 1.995 1.312
C11 7.982 -2.820 -3.377
H12 -0.152 -0.812 2.914
H13 0.654 5.588 -0.475
H14 -1.483 0.759 -1.188
H15 -0.831 -1.720 4.359
H16 -5.193 -0.024 -2.156
H17 0.440 -3.340 1.970
H18 2.752 -2.674 -4.244
H19 -1.939 0.286 0.025
H20 -3.881 0.055 2.273

Positions:
N1 -51.2 -257.1 -159.4
C2 -30.6 -210.9 -36.9
O3 -20.0 -262.2 67.0
C4 -33.6 -60.4 -37.7
C5 -128.5 9.2 41.7
C6 -72.1 136.6 58.8
N7 74.9 121.8 70.5
N8 153.9 230.1 69.7
O9 105.6 346.6 73.4
O10 274.2 198.0 47.1
C11 102.8 -6.4 20.6
H12 -44.1 -207.7 -250.9
H13 -60.5 -368.8 -162.2
H14 -18.5 -27.1 -138.6
H15 -135.2 -46.6 126.9
H16 -218.4 21.4 -2.1
H17 -92.1 221.5 -22.4
H18 -123.2 196.3 160.8
H19 161.5 -69.2 91.9
H20 193.3 1.9 -62.2